Bond dissociation enthalpies (computed, isolated molecules, 298.15 K, from a machine-learned potential, ±2 kJ/mol)

O=P(O)(O)OC1CCCC1Cc1ccccc1

bond: radicals formed | bond dissociation enthalpy (kJ/mol)
O-P: O=[P](O)OC1CCCC1Cc1ccccc1 + [OH] | 520
O-H: [O]P(=O)(O)OC1CCCC1Cc1ccccc1 + [H] | 489
O-P: O=[P](O)O + [O]C1CCCC1Cc1ccccc1 | 485
C-H: O=P(O)(O)OC1CCCC1Cc1cc[c]cc1 + [H] | 473
C-H: O=P(O)(O)OC1CCCC1Cc1c[c]ccc1 + [H] | 472
C-H: O=P(O)(O)OC1CCCC1Cc1[c]cccc1 + [H] | 470
C-C: [CH2]C1CCCC1OP(=O)(O)O + [c]1ccccc1 | 446
C-H: O=P(O)(O)OC1[CH]CCC1Cc1ccccc1 + [H] | 409
C-H: O=P(O)(O)O[C]1CCCC1Cc1ccccc1 + [H] | 408
C-O: [O]P(=O)(O)O + [CH]1CCCC1Cc1ccccc1 | 404
C-H: O=P(O)(O)OC1CC[CH]C1Cc1ccccc1 + [H] | 404
C-H: O=P(O)(O)OC1C[CH]CC1Cc1ccccc1 + [H] | 403
C-H: O=P(O)(O)OC1CCC[C]1Cc1ccccc1 + [H] | 400
C-H: O=P(O)(O)OC1CCCC1[CH]c1ccccc1 + [H] | 377
C-C: O=P(O)(O)OC1[CH]CCC1 + [CH2]c1ccccc1 | 330

O=P(O)(O)OC1CCCC1S

O-P: O=[P](O)OC1CCCC1S + [OH] | 523
O-H: [O]P(=O)(O)OC1CCCC1S + [H] | 488
O-P: O=[P](O)O + [O]C1CCCC1S | 481
C-H: O=P(O)(O)OC1[CH]CCC1S + [H] | 411
C-H: O=P(O)(O)OC1CC[CH]C1S + [H] | 407
C-H: O=P(O)(O)OC1C[CH]CC1S + [H] | 406
C-H: O=P(O)(O)O[C]1CCCC1S + [H] | 402
C-O: [O]P(=O)(O)O + SC1[CH]CCC1 | 395
C-H: O=P(O)(O)OC1CCC[C]1S + [H] | 377
S-H: O=P(O)(O)OC1CCCC1[S] + [H] | 370
C-S: O=P(O)(O)OC1[CH]CCC1 + [SH] | 314